Heats of reaction (computed, gas phase, 298.15 K, machine-learned potential, ±2 kJ/mol):

reaction: reaction enthalpy (kJ/mol); Gibbs energy of reaction (kJ/mol)
CC#CCC(=NC)N(C)C + ClCl -> CC#CCC(=NCCl)N(C)C + Cl: -133; -131
CC#CCC(CC)=NC + ClCl -> CCC(CC#CCCl)=NC + Cl: -101; -98
CC#CCC(CN)=NC + [H][H] -> CC=CCC(CN)=NC: -165; -124
CC#CCC=NC + ClCl -> CC#CCC=NCCl + Cl: -116; -114
CCC(C)=NC + C -> CC=NC + CCC: 20; 17
CCC(CCl)=NC + O -> CCC(CO)=NC + Cl: 7; 10